# Conformers of O/N=C/[C@@H]1CC[C@](CCCc2nccc(Cl)n2)(C(F)F)C1 (computed, gas phase, atoms numbered as in the SMILES, hydrogens last, ±0.1 kcal/mol)

conformer: shape | energy above the lowest (kcal/mol)
- 1: H22-O1-N2-C3 -177°; N2-C3-C4-C5 113°; C6-C7-C8-C9 52°; C7-C8-C9-C10 171°; C8-C9-C10-C11 -63° | 0.00
- 2: H22-O1-N2-C3 179°; N2-C3-C4-C5 116°; C6-C7-C8-C9 -177°; C7-C8-C9-C10 -162°; C8-C9-C10-C11 68° | 1.52
- 3: H22-O1-N2-C3 -178°; N2-C3-C4-C5 -11°; C6-C7-C8-C9 -70°; C7-C8-C9-C10 171°; C8-C9-C10-C11 -178° | 1.74
- 4: H22-O1-N2-C3 180°; N2-C3-C4-C5 -121°; C6-C7-C8-C9 61°; C7-C8-C9-C10 80°; C8-C9-C10-C11 56° | 1.83
- 5: H22-O1-N2-C3 -180°; N2-C3-C4-C5 -125°; C6-C7-C8-C9 53°; C7-C8-C9-C10 176°; C8-C9-C10-C11 -62° | 2.22